Conformers (calculated, isolated molecules, atoms numbered as in the SMILES, hydrogens last, from a machine-learned potential, ±0.004 eV):

SCC=C=CC1CCC1

| conformer | shape | ΔE (eV) |
| --- | --- | --- |
| 1 | H10-S1-C2-C3 59°; S1-C2-C3-C4 -116°; C4-C5-C6-C7 -5° | 0.000 |
| 2 | H10-S1-C2-C3 -66°; S1-C2-C3-C4 -116°; C4-C5-C6-C7 129° | 0.050 |
| 3 | H10-S1-C2-C3 -66°; S1-C2-C3-C4 -115°; C4-C5-C6-C7 -3° | 0.051 |
| 4 | H10-S1-C2-C3 58°; S1-C2-C3-C4 -120°; C4-C5-C6-C7 131° | 0.056 |
| 5 | H10-S1-C2-C3 -165°; S1-C2-C3-C4 -114°; C4-C5-C6-C7 3° | 0.057 |

SCC=C=C[C@H]1CO1

| conformer | shape | ΔE (eV) |
| --- | --- | --- |
| 1 | H9-S1-C2-C3 66°; S1-C2-C3-C4 113°; C4-C5-C6-C7 153° | 0.000 |
| 2 | H9-S1-C2-C3 164°; S1-C2-C3-C4 115°; C4-C5-C6-C7 154° | 0.013 |
| 3 | H9-S1-C2-C3 60°; S1-C2-C3-C4 -117°; C4-C5-C6-C7 25° | 0.025 |
| 4 | H9-S1-C2-C3 -165°; S1-C2-C3-C4 -114°; C4-C5-C6-C7 24° | 0.077 |
| 5 | H9-S1-C2-C3 164°; S1-C2-C3-C4 109°; C4-C5-C6-C7 86° | 0.124 |

SCC=C=Cc1ccccc1

| conformer | shape | ΔE (eV) |
| --- | --- | --- |
| 1 | H12-S1-C2-C3 61°; S1-C2-C3-C4 -115°; C4-C5-C6-C7 -176° | 0.000 |
| 2 | H12-S1-C2-C3 60°; S1-C2-C3-C4 -118°; C4-C5-C6-C7 1° | 0.005 |
| 3 | H12-S1-C2-C3 -65°; S1-C2-C3-C4 -112°; C4-C5-C6-C7 1° | 0.048 |
| 4 | H12-S1-C2-C3 -164°; S1-C2-C3-C4 -112°; C4-C5-C6-C7 -178° | 0.057 |

SCC=C=Cc1ccco1

| conformer | shape | ΔE (eV) |
| --- | --- | --- |
| 1 | H11-S1-C2-C3 60°; S1-C2-C3-C4 -117°; C4-C5-C6-C7 4° | 0.000 |
| 2 | H11-S1-C2-C3 60°; S1-C2-C3-C4 -119°; C4-C5-C6-C7 1° | 0.003 |
| 3 | H11-S1-C2-C3 -67°; S1-C2-C3-C4 -112°; C4-C5-C6-C7 -4° | 0.035 |
| 4 | H11-S1-C2-C3 -165°; S1-C2-C3-C4 -111°; C4-C5-C6-C7 -6° | 0.048 |
| 5 | H11-S1-C2-C3 -164°; S1-C2-C3-C4 -116°; C4-C5-C6-C7 -2° | 0.057 |

[SiH3]C=C=CCC1CC1

| conformer | shape | ΔE (eV) |
| --- | --- | --- |
| 1 | C3-C4-C5-C6 -123°; C4-C5-C6-C7 -83° | 0.000 |
| 2 | C3-C4-C5-C6 -120°; C4-C5-C6-C7 -85° | 0.003 |
| 3 | C3-C4-C5-C6 113°; C4-C5-C6-C7 -154° | 0.006 |
| 4 | C3-C4-C5-C6 -103°; C4-C5-C6-C7 -30° | 0.038 |
| 5 | C3-C4-C5-C6 -115°; C4-C5-C6-C7 83° | 0.054 |

[SiH3]C=C=CCOc1ccccc1

| conformer | shape | ΔE (eV) |
| --- | --- | --- |
| 1 | C3-C4-C5-O6 -116°; C4-C5-O6-C7 76°; C5-O6-C7-C8 -173° | 0.000 |
| 2 | C3-C4-C5-O6 121°; C4-C5-O6-C7 -76°; C5-O6-C7-C8 176° | 0.021 |
| 3 | C3-C4-C5-O6 119°; C4-C5-O6-C7 179°; C5-O6-C7-C8 1° | 0.034 |